# Geometry of CN[C@@]1(N)CC[C@H](OC)CNO1, C7H17N3O2, computed (isolated molecules, Å, at the energy minimum)

29
C7H17N3O2
C 2.5482 -1.4820 0.8745
N 2.6608 -0.1620 0.2599
C 1.4199 0.5482 0.0541
N 1.6474 1.8448 -0.5481
C 0.4759 -0.2572 -0.8553
C -0.6082 -1.0626 -0.1469
C -1.7845 -0.2082 0.3262
O -2.2681 0.6591 -0.6891
C -2.8316 -0.0182 -1.7884
C -1.4521 0.6776 1.5130
N -0.3148 1.5713 1.3819
O 0.8929 0.7917 1.3609
H 2.0720 -2.1715 0.1795
H 1.9857 -1.4833 1.8113
H 3.5516 -1.8546 1.0672
H 3.2468 0.4227 0.8439
H 1.9971 1.7258 -1.4897
H 2.3500 2.3462 -0.0170
H 1.0973 -0.9176 -1.4598
H -0.0080 0.4438 -1.5352
H -0.9776 -1.8238 -0.8364
H -0.2079 -1.5940 0.7166
H -2.6001 -0.8806 0.6281
H -2.0776 -0.5449 -2.3793
H -3.5848 -0.7410 -1.4586
H -3.3072 0.7308 -2.4151
H -1.2739 0.0583 2.3920
H -2.3157 1.3128 1.7166
H -0.3336 2.0684 0.4932

Rotational constants (GHz): 1.507, 0.667, 0.628